# Heats of reaction (computed, isolated molecules, 298.15 K, from a machine-learned potential, ±0.04 eV)

reaction	type	reaction enthalpy (eV)
CN(CCO)C(=O)CS + methane, C → CCN(C)C(=O)CS + methanol, CO	exchange of groups with methane	0.305
CN(CCO)C(=O)CS + methane, C → ethanol, CCO + CN(C)C(=O)CS	exchange of groups with methane	0.254
CN(CCc1ccccc1)C(=O)CC(=O)O + water, O → CNCCc1ccccc1 + malonic acid, O=C(O)CC(=O)O	hydrolysis of the C(=O)-N bond	0.489
CN(CCc1ccccc1)C(=O)CC(=O)O + chlorine, ClCl → CN(CCc1cccc(Cl)c1)C(=O)CC(=O)O + hydrogen chloride, Cl	chlorination of the aromatic ring	-1.131
CN(CCc1ccccc1)C(=O)CC(C)(C)C + chlorine, ClCl → CN(CCc1ccccc1Cl)C(=O)CC(C)(C)C + hydrogen chloride, Cl	chlorination of the aromatic ring	-1.275
CN(CCc1ccccc1)C(=O)CC(C)(C)C + nitric acid, O[N+](=O)[O-] → CN(CCc1ccccc1[N+](=O)[O-])C(=O)CC(C)(C)C + water, O	nitration of the aromatic ring with nitric acid	-1.305
CN(CCc1ccccc1)C(=O)CC(F)(F)F + chlorine, ClCl → CN(C(=O)CC(F)(F)F)C(Cl)Cc1ccccc1 + hydrogen chloride, Cl	chlorination of a saturated carbon	-1.288
CN(CCc1ccccc1)C(=O)CC(F)(F)F + methane, C → CCC(=O)N(C)CCc1ccccc1 + fluoroform, FC(F)F	exchange of groups with methane	0.277